Tautomeric equilibria (computed, isolated molecules, 298.15 K, machine-learned potential, ±0.7 kcal/mol):

tautomer A: tautomer B; ΔH (A to B) (kcal/mol); ΔG (A to B) (kcal/mol); B at equilibrium (%)
O=Cc1cccc(NC(=O)C[N+](=O)[O-])c1: O=Cc1cccc(N=C(O)C[N+](=O)[O-])c1; 12.3; 12.5; <1
O=Cc1cccc(NC(=O)C[N+](=O)[O-])c1: O=Cc1cccc(NC(O)=C[N+](=O)[O-])c1; 9.4; 10.3; <1
O=Cc1cccc(NC(=O)C[N+](=O)[O-])c1: O=Cc1cccc(NC(=O)C=[N+]([O-])O)c1; 6.4; 6.7; <1
O=Cc1cccc(NC(=O)C[N+](=O)[O-])c1: O=Cc1cccc(N=C(O)C=[N+]([O-])O)c1; 18.0; 18.4; <1
C#CCNc1cccc(C(C)=O)c1: C#CCNc1cccc(C(=C)O)c1; 12.7; 13.1; <1
C#CCNc1cccc(OC(C)=O)c1: C#CCNc1cccc(OC(=C)O)c1; 24.2; 24.4; <1